Calculated positions (Å), relaxed positions (Å), forces (kJ/mol/Å, ±0.9) and work on the way back, half of force times distance (kJ/mol), a distorted molecule. Atoms in the order of the SMILES, hydrogens last

C[S@@](=O)[C@@H]1N[C@@H]1[Si](C)(C)C

Positions:
C1 -0.376 -3.651 0.740
S2 0.052 -2.319 -0.237
O3 -1.201 -1.520 -0.563
C4 0.673 -1.299 1.091
N5 -0.188 -0.507 1.914
C6 0.718 0.199 0.914
Si7 0.173 1.284 -0.412
C8 -1.668 1.603 -0.324
C9 1.076 2.910 -0.174
C10 0.703 0.710 -2.114
H11 0.533 -4.126 1.168
H12 -0.983 -4.336 0.083
H13 -1.020 -3.273 1.530
H14 1.555 -1.786 1.674
H15 -1.114 -0.569 1.426
H16 1.573 0.622 1.590
H17 -2.007 2.338 -1.096
H18 -1.971 1.962 0.637
H19 -2.222 0.683 -0.472
H20 0.773 3.710 -0.819
H21 0.814 3.359 0.851
H22 2.145 2.749 -0.131
H23 1.737 0.422 -2.085
H24 0.205 -0.264 -2.407
H25 0.524 1.465 -2.844

Relaxed positions:
C1 -0.415 -3.671 0.758
S2 0.040 -2.256 -0.250
O3 -1.235 -1.563 -0.587
C4 0.732 -1.296 1.098
N5 -0.208 -0.544 1.907
C6 0.733 0.183 0.992
Si7 0.144 1.293 -0.428
C8 -1.691 1.584 -0.317
C9 1.039 2.907 -0.112
C10 0.659 0.653 -2.103
H11 0.489 -4.150 1.131
H12 -0.962 -4.354 0.114
H13 -1.044 -3.326 1.575
H14 1.527 -1.814 1.621
H15 -1.109 -0.586 1.427
H16 1.536 0.638 1.566
H17 -1.991 2.349 -1.035
H18 -1.969 1.940 0.677
H19 -2.247 0.673 -0.531
H20 0.776 3.650 -0.866
H21 0.775 3.316 0.865
H22 2.122 2.776 -0.138
H23 1.722 0.408 -2.123
H24 0.091 -0.232 -2.385
H25 0.485 1.422 -2.858

Forces:
C1 -105.9 -196.2 54.1
S2 -35.4 292.6 -93.9
O3 55.4 -113.4 -5.0
C4 302.9 -43.8 113.9
N5 -156.7 -8.7 -112.2
C6 210.5 -102.3 335.4
Si7 -82.5 139.3 -178.7
C8 -10.2 13.2 -94.0
C9 -67.2 24.3 254.0
C10 -86.0 -210.8 60.4
H11 -62.6 15.9 -43.9
H12 79.2 40.0 76.0
H13 -7.1 -14.6 19.5
H14 -145.8 72.9 -114.7
H15 57.7 17.9 55.9
H16 -129.2 -53.8 -156.9
H17 34.2 -51.3 56.6
H18 -7.3 45.8 66.6
H19 -4.3 -18.9 -23.0
H20 13.4 16.6 -83.1
H21 30.5 -77.9 -104.1
H22 29.8 20.0 -34.2
H23 78.2 27.3 -8.8
H24 12.2 121.0 20.1
H25 -3.7 45.5 -60.3

Work:
C1 4.5
S2 10.0
O3 1.6
C4 9.3
N5 2.1
C6 15.5
Si7 3.3
C8 -0.3
C9 9.1
C10 8.2
H11 2.0
H12 1.6
H13 0.9
H14 4.1
H15 0.0
H16 3.8
H17 1.7
H18 0.8
H19 0.8
H20 1.5
H21 0.4
H22 0.0
H23 -0.6
H24 1.5
H25 -0.5

Sum of the work: 81.3 kJ/mol. Energy above the relaxed shape: 81.1 kJ/mol